# Computed conformers of C[C@@H](F)CC#N (gas phase, atoms numbered as in the SMILES, hydrogens last, ±0.4 kJ/mol)

conformer: shape; relative energy (kJ/mol)
1: C1-C2-C4-C5 66°; 0.00
2: C1-C2-C4-C5 177°; 3.75

12
C[C@@H](F)CC#N conformer 1, 0.00 kJ/mol
C 0.634 1.198 0.394
C -0.065 -0.084 0.757
F -1.036 0.185 1.716
C -0.794 -0.737 -0.412
C 0.145 -1.182 -1.438
N 0.919 -1.517 -2.228
H 1.111 1.625 1.273
H -0.084 1.916 -0.001
H 1.396 1.009 -0.361
H 0.629 -0.798 1.202
H -1.493 -0.024 -0.849
H -1.362 -1.592 -0.052

12
C[C@@H](F)CC#N conformer 2, 3.75 kJ/mol
C -0.071 -1.604 -0.084
C -0.129 -0.167 -0.535
F -1.414 0.110 -0.980
C 0.190 0.803 0.593
C 0.210 2.193 0.140
N 0.240 3.287 -0.228
H 0.942 -1.865 0.218
H -0.371 -2.258 -0.898
H -0.743 -1.763 0.759
H 0.539 0.009 -1.379
H 1.164 0.561 1.016
H -0.557 0.694 1.378